Distorted molecules: calculated positions (Å), displacements from the relaxed shape (Å), forces (eV/Å, ±0.009) and work on the way back, half of force times distance (eV); atoms in the order of the SMILES, hydrogens last

CC(=O)NN[C@@H](C(=O)O)[N+](=O)[O-]:

atom x y z dx dy dz Fx Fy Fz work
C1 3.210 -0.126 -0.130 0.021 -0.023 -0.024 -1.847 -6.304 3.677 -0.009
C2 1.694 -0.279 -0.285 -0.033 0.005 0.122 5.854 2.270 -15.423 1.032
O3 1.216 -0.196 -1.606 -0.007 -0.173 -0.122 1.763 0.338 5.914 0.396
N4 1.001 -0.731 0.558 0.027 0.035 -0.067 -5.764 -3.590 11.220 0.517
N5 -0.383 -0.900 0.421 0.013 0.040 -0.067 4.898 -8.508 0.410 0.152
C6 -1.076 0.113 0.247 0.034 -0.151 0.059 -5.196 11.620 -0.803 0.989
C7 -2.213 -0.078 -0.859 -0.109 -0.113 0.080 3.783 10.367 4.675 0.605
O8 -2.078 -1.045 -1.380 0.225 -0.011 0.062 -1.865 -8.242 -5.897 0.347
O9 -2.664 1.243 -1.309 0.019 0.063 -0.009 0.722 -3.375 1.803 0.108
N10 -1.951 0.678 1.543 -0.076 0.013 0.105 3.941 -1.657 -3.457 0.342
O11 -1.237 1.298 2.289 -0.011 0.045 0.001 -0.894 0.778 1.852 -0.023
O12 -3.103 0.401 1.487 -0.061 0.071 -0.039 -2.375 0.285 1.477 -0.054
H13 3.578 -0.508 0.924 0.113 -0.043 0.042 -0.710 0.672 -1.955 0.096
H14 3.327 0.813 -0.150 -0.103 -0.142 0.031 1.429 7.260 -0.123 0.591
H15 3.803 -0.573 -0.881 0.039 0.062 -0.022 -0.037 -0.693 -0.875 0.013
H16 1.341 -0.870 1.556 -0.004 0.017 0.008 -0.623 0.258 -1.928 0.004
H17 -0.517 -1.621 -0.316 0.086 0.010 -0.092 -0.167 0.530 0.790 0.041
H18 -0.426 1.122 0.066 0.038 0.016 0.103 -1.711 -2.260 0.039 0.049
H19 -3.303 0.966 -1.938 0.009 -0.012 0.066 -1.200 0.254 -1.394 0.053

Sum of the work: 5.247 eV. Energy above the relaxed shape: 5.318 eV

O=C(O)Cc1cc(-c2ccc(Cl)cc2)[nH]n1:

atom x y z dx dy dz Fx Fy Fz work
O1 3.871 0.128 0.047 -0.011 0.015 -0.050 0.560 4.210 -1.921 -0.077
C2 3.994 1.425 -0.084 0.077 0.111 -0.132 -2.661 -8.537 4.131 0.849
O3 5.144 1.884 0.378 0.080 -0.130 0.202 -10.126 11.952 0.801 1.101
C4 2.658 2.169 -0.149 -0.093 -0.066 0.048 9.295 1.598 -5.109 0.608
C5 1.446 1.604 -0.110 0.023 -0.012 -0.180 -4.774 4.720 5.989 0.622
C6 0.812 0.571 -0.495 -0.072 0.164 -0.082 -0.895 -11.627 -2.907 0.802
C7 -0.364 0.254 0.213 0.021 -0.086 0.086 -1.441 5.293 0.832 0.207
C8 -1.520 -0.688 0.073 -0.082 -0.024 0.066 5.509 -1.438 -2.617 0.295
C9 -1.046 -2.038 -0.360 0.060 -0.037 -0.133 -5.306 2.260 2.067 0.338
C10 -2.140 -2.946 -0.424 -0.048 0.023 -0.078 16.366 -5.828 -1.240 0.411
C11 -3.274 -2.638 -0.372 0.152 -0.038 -0.148 -16.587 1.691 0.675 1.343
Cl12 -4.611 -3.849 -0.428 0.049 -0.047 -0.058 0.685 0.069 0.001 -0.015
C13 -3.745 -1.403 -0.169 0.037 -0.124 -0.178 -2.592 6.275 1.874 0.604
C14 -2.841 -0.338 -0.019 -0.055 -0.021 -0.138 -0.833 -0.680 0.980 0.038
N15 -0.557 1.594 0.950 -0.026 0.124 0.086 7.803 -5.220 -6.374 0.699
N16 0.597 2.295 0.901 0.036 0.040 0.046 -0.523 -0.532 -1.319 0.050
H17 5.739 1.350 0.270 -0.025 -0.011 -0.025 9.981 -9.664 -1.763 0.050
H18 2.918 3.080 0.169 0.052 -0.049 -0.244 -0.467 3.528 3.523 0.528
H19 3.045 2.725 -1.100 0.214 0.170 0.139 -1.588 -1.126 -0.765 0.319
H20 1.385 -0.519 -0.985 0.028 -0.209 0.074 -1.666 3.851 0.908 0.392
H21 -0.122 -2.474 -0.230 -0.057 -0.189 0.070 2.152 -0.063 0.066 0.053
H22 -1.914 -4.033 -0.444 -0.080 -0.030 0.080 0.148 0.801 -0.339 0.031
H23 -4.765 -0.907 0.192 0.059 0.101 0.103 1.471 -2.507 -1.508 0.161
H24 -3.243 0.650 0.263 -0.172 -0.067 0.002 0.534 -0.558 -0.384 0.028
H25 -1.336 1.554 1.410 -0.038 -0.158 -0.053 -5.041 1.533 4.400 0.142

Sum of the work: 9.579 eV. Energy above the relaxed shape: 9.918 eV

CC(=O)N[C@@H](NO)C(=O)O:

atom x y z dx dy dz Fx Fy Fz work
C1 -1.024 1.147 2.398 0.082 -0.004 -0.006 -6.646 0.066 1.518 0.277
C2 -0.138 0.416 1.607 -0.006 0.035 0.051 1.415 -2.316 -3.338 0.130
O3 0.626 -0.413 2.084 -0.056 -0.013 0.054 0.459 0.135 -0.175 0.018
N4 -0.258 0.572 0.232 -0.067 -0.029 0.012 2.568 -1.693 0.967 0.056
C5 0.738 -0.098 -0.667 0.008 -0.036 -0.016 -1.646 4.159 0.820 0.088
N6 0.670 -1.427 -0.665 0.028 0.085 0.014 -0.549 -6.050 0.205 0.263
O7 -0.694 -1.840 -0.933 0.038 0.005 -0.008 -0.831 -0.772 -1.412 0.012
C8 0.503 0.424 -2.117 -0.043 -0.051 -0.049 1.159 0.632 2.975 0.114
O9 0.023 1.499 -2.307 0.055 0.005 0.010 -0.537 0.010 -0.877 0.019
O10 1.160 -0.318 -2.957 0.044 -0.031 0.047 -1.157 3.326 -3.999 0.171
H11 -1.902 1.660 1.855 -0.037 -0.002 0.039 1.580 -0.643 0.388 0.021
H12 -1.610 0.459 3.139 -0.029 -0.005 0.040 1.416 0.984 -1.232 0.048
H13 -0.562 1.860 2.962 -0.011 -0.024 -0.023 1.373 1.867 1.554 0.048
H14 -0.802 1.258 -0.184 0.042 0.013 0.008 -1.070 1.423 -0.581 0.016
H15 1.763 0.143 -0.356 0.004 -0.001 -0.022 -0.152 0.268 -0.066 0.000
H16 0.793 -1.859 0.262 -0.025 -0.033 -0.009 0.378 0.741 -0.509 0.015
H17 -0.771 -2.492 -1.707 -0.089 -0.020 -0.057 1.046 1.490 1.625 0.108
H18 1.443 -1.087 -2.591 0.020 0.006 -0.030 1.193 -3.627 2.137 0.031

Sum of the work: 1.434 eV. Energy above the relaxed shape: 1.393 eV